Effects of one substituent, computed (isolated molecules, 298.15 K, ±0.5 kcal/mol):

**Bond dissociation enthalpy**

substituent	molecule	product	bond dissociation enthalpy (kcal/mol)
4-methylphenyl	Cc1ccc(CCP(C)C)cc1	[CH2]c1ccc(C)cc1 + [CH2]P(C)C	72.3
chloro	CP(C)CCCl	[CH2]P(C)C + [CH2]Cl	83.2
methyl	CCCP(C)C	[CH2]C + [CH2]P(C)C	83.3
2-hydroxyethyl	CP(C)CCCCO	[CH2]P(C)C + [CH2]CCO	83.6
chloromethyl	CP(C)CCCCl	[CH2]P(C)C + [CH2]CCl	83.9
aminomethyl	CP(C)CCCN	[CH2]P(C)C + [CH2]CN	84.1
H	CCP(C)C	[CH3] + [CH2]P(C)C	84.1
methylsulfinyl	CP(C)CCS(C)=O	[CH2]P(C)C + [CH2]S(C)=O	84.8
fluoro	CP(C)CCF	[CH2]P(C)C + [CH2]F	86.3
difluoromethyl	CP(C)CCC(F)F	[CH2]P(C)C + [CH2]C(F)F	86.5

substituent	molecule	product	bond dissociation enthalpy (kcal/mol)
acetoxy	CC(=O)OCC(O)C[N+](=O)[O-]	CC(=O)OC[CH]O + [CH2][N+](=O)[O-]	82.8
dimethylamino	CN(C)CC(O)C[N+](=O)[O-]	CN(C)C[CH]O + [CH2][N+](=O)[O-]	85.6
chloro	O=[N+]([O-])CC(O)CCl	[CH2][N+](=O)[O-] + O[CH]CCl	85.7
carboxy	O=C(O)CC(O)C[N+](=O)[O-]	O=C(O)C[CH]O + [CH2][N+](=O)[O-]	86.2
mercapto	O=[N+]([O-])CC(O)CS	[CH2][N+](=O)[O-] + O[CH]CS	86.4
formyl	O=CCC(O)C[N+](=O)[O-]	O=CC[CH]O + [CH2][N+](=O)[O-]	86.5
trifluoromethyl	O=[N+]([O-])CC(O)CC(F)(F)F	[CH2][N+](=O)[O-] + O[CH]CC(F)(F)F	86.7
amino	NCC(O)C[N+](=O)[O-]	NC[CH]O + [CH2][N+](=O)[O-]	86.8
acetamido	CC(=O)NCC(O)C[N+](=O)[O-]	CC(=O)NC[CH]O + [CH2][N+](=O)[O-]	87.2
hydroxy	O=[N+]([O-])CC(O)CO	[CH2][N+](=O)[O-] + O[CH]CO	87.2
cyclopropyl	O=[N+]([O-])CC(O)CC1CC1	[CH2][N+](=O)[O-] + O[CH]CC1CC1	88.1
H	CC(O)C[N+](=O)[O-]	C[CH]O + [CH2][N+](=O)[O-]	88.6

**Deprotonation enthalpy**

substituent	molecule	product	deprotonation enthalpy (kcal/mol)
carboxy	CC(C)CC(=O)CC(=O)O	CC(C)CC(=O)[CH-]C(=O)O	329.4
carbamoyl	CC(C)CC(=O)CC(N)=O	CC(C)CC(=O)[CH-]C(N)=O	339.1
acetyl	CC(=O)CC(=O)CC(C)C	CC(=O)[CH-]C(=O)CC(C)C	339.7
trifluoromethyl	CC(C)CC(=O)CC(F)(F)F	CC(C)CC(=O)[CH-]C(F)(F)F	347.2
acetamido	CC(=O)NCC(=O)CC(C)C	CC(=O)N[CH-]C(=O)CC(C)C	351.2
chloro	CC(C)CC(=O)CCl	CC(C)CC(=O)[CH-]Cl	354.9
methylthio	CSCC(=O)CC(C)C	CS[CH-]C(=O)CC(C)C	355.1
benzyl	CC(C)CC(=O)CCc1ccccc1	CC(C)CC(=O)[CH-]Cc1ccccc1	359.1
tert-butyl	CC(C)CC(=O)CC(C)(C)C	CC(C)CC(=O)[CH-]C(C)(C)C	361.5
dimethylamino	CC(C)CC(=O)CN(C)C	CC(C)CC(=O)[CH-]N(C)C	363.4
ethyl	CCCC(=O)CC(C)C	CC[CH-]C(=O)CC(C)C	364.5
methyl	CCC(=O)CC(C)C	C[CH-]C(=O)CC(C)C	366.1